## Calculated tautomers (isolated molecules, 298.15 K, ±0.4 kcal/mol)

tautomer A: tautomer B; ΔH (A to B) (kcal/mol); ΔG (A to B) (kcal/mol); B at equilibrium (%)
O=C(O)C1CC1B(O)O: OB(O)C1CC1=C(O)O; 40.7; 39.3; <1